Electron affinities of radicals, computed (isolated molecules, 298.15 K, from a machine-learned potential, ±2 kJ/mol):

| radical | anion | electron affinity (kJ/mol) |
| --- | --- | --- |
| O=C1NC(C2CO2)[C]1F | O=C1NC(C2CO2)[C-]1F | 194 |
| O=C1NC(C2CCC2)[C]1c1ccc(Cl)cc1 | O=C1NC(C2CCC2)[C-]1c1ccc(Cl)cc1 | 211 |
| O=C1NC(CCl)[C]1S | O=C1NC(CCl)[C-]1S | 215 |
| O=C1NC(C2CC2)[C]1C(F)(F)F | O=C1NC(C2CC2)[C-]1C(F)(F)F | 260 |
| O=C1NC(CCl)C1[S] | O=C1NC(CCl)C1[S-] | 268 |
| O=C1NC(CCl)[C]1C(F)F | O=C1NC(CCl)[C-]1C(F)F | 274 |
| O=C1[N]C(C2CCC2)C1c1ccc(Cl)cc1 | O=C1[N-]C(C2CCC2)C1c1ccc(Cl)cc1 | 307 |
| O=C1[N]C(C2CO2)C1F | O=C1[N-]C(C2CO2)C1F | 323 |
| O=C1[N]C(C2CC2)C1C(F)(F)F | O=C1[N-]C(C2CC2)C1C(F)(F)F | 327 |
| O=C1[N]C(CCl)C1C(F)F | O=C1[N-]C(CCl)C1C(F)F | 339 |
| O=C1[N]C(C(F)F)C1[N+](=O)[O-] | O=C1[N-]C(C(F)F)C1[N+](=O)[O-] | 389 |